# Geometry of COC(=O)c1c[nH]nc1C(=O)O[C@@]1(C#N)C[C@@H](N)C[C@@H]1N, C12H15N5O4 (computed, isolated molecules, Å, at the energy minimum)

36
COC(=O)c1c[nH]nc1C(=O)O[C@@]1(C#N)C[C@@H](N)C[C@@H]1N
C -2.263 3.369 2.517
O -2.866 2.161 2.030
C -2.152 1.530 1.089
O -1.092 1.929 0.671
C -2.834 0.321 0.617
C -4.169 0.003 0.753
N -4.351 -1.142 0.071
N -3.232 -1.607 -0.509
C -2.304 -0.722 -0.180
C -0.903 -0.931 -0.631
O -0.583 -1.171 -1.765
O -0.075 -0.824 0.416
C 1.350 -0.846 0.190
C 1.902 -0.670 1.542
N 2.400 -0.511 2.573
C 1.905 -2.147 -0.441
C 2.878 -1.700 -1.550
N 2.259 -1.926 -2.851
C 3.180 -0.233 -1.209
C 1.857 0.327 -0.710
N 1.956 1.634 -0.117
H -2.125 4.075 1.703
H -2.954 3.759 3.254
H -1.301 3.149 2.970
H -4.968 0.512 1.260
H -5.203 -1.661 -0.041
H 2.412 -2.737 0.319
H 1.101 -2.749 -0.856
H 3.790 -2.294 -1.516
H 2.804 -1.494 -3.586
H 1.327 -1.533 -2.879
H 3.566 0.329 -2.057
H 3.919 -0.178 -0.403
H 1.159 0.389 -1.543
H 2.565 1.625 0.691
H 1.046 1.963 0.180

Rotational constants (GHz): 0.493, 0.230, 0.183